## Acidities, calculated (isolated molecules, 298.15 K, from a machine-learned potential, ±0.5 kcal/mol)

### O=C(NCCl)OCCO

| ion formed | atom | deprotonation enthalpy (kcal/mol) |
| --- | --- | --- |
| O=C([N-]CCl)OCCO | N | 340.5 |
| O=C(NCCl)OCC[O-] | O | 364.6 |

### CC(=O)NCP(C)CNc1cc(F)ccc1NO

| ion formed | atom | deprotonation enthalpy (kcal/mol) |
| --- | --- | --- |
| CC(=O)[N-]CP(C)CNc1cc(F)ccc1NO | N | 331.8 |
| CC(=O)NCP(C)C[N-]c1cc(F)ccc1NO | N | 339.8 |
| CC(=O)NCP(C)CNc1cc(F)ccc1[N-]O | N | 341.8 |
| [CH2-]C(=O)NCP(C)CNc1cc(F)ccc1NO | C | 353.2 |
| CC(=O)NCP(C)CNc1cc(F)ccc1N[O-] | O | 354.7 |

### CC(=O)CC(O)(C#N)C(N)=O

| ion formed | atom | deprotonation enthalpy (kcal/mol) |
| --- | --- | --- |
| CC(=O)[CH-]C(O)(C#N)C(N)=O | C | 336.9 |
| CC(=O)CC([O-])(C#N)C(N)=O | O | 338.5 |
| CC(=O)CC(O)(C#N)C([NH-])=O | N | 339.6 |
| [CH2-]C(=O)CC(O)(C#N)C(N)=O | C | 344.3 |

### C=CCC(=O)OC(C)CS(C)=O

| ion formed | atom | deprotonation enthalpy (kcal/mol) |
| --- | --- | --- |
| C=C[CH-]C(=O)OC(C)CS(C)=O | C | 350.8 |
| C=CCC(=O)OC(C)[CH-]S(C)=O | C | 362.3 |
| C=CCC(=O)OC(C)CS([CH2-])=O | C | 369.1 |